Geometry, computed (isolated molecules, Å, at the energy minimum):

24
C9H10O4S
C 0.78 0.55 0.62
O 1.34 -2.44 1.52
C 0.73 -0.52 -0.46
C 2.02 -1.32 -0.51
H 4.04 -1.71 0.48
H 3.09 0.25 -0.33
H 1.92 -2.10 -1.26
H -0.32 1.80 1.93
O 1.84 1.07 0.92
C 2.24 -2.03 0.83
O 3.53 -2.19 1.16
H -3.53 2.64 -2.23
H -2.89 -0.57 0.62
C -1.63 1.16 0.34
C -3.09 2.03 -1.46
C -3.55 0.85 -0.95
H -4.45 0.37 -1.29
O 3.15 -0.55 -0.87
H -0.12 -1.18 -0.28
H 0.56 -0.02 -1.42
S -1.65 2.54 -0.69
H -0.78 0.09 1.95
C -0.51 0.93 1.30
C -2.71 0.35 0.08
SMILES: O=C(Cc1cccs1)C[C@@H](O)C(=O)O

28
C11H14O2S
H 0.36 -3.40 -1.02
C -0.25 2.63 1.60
H 0.57 3.15 2.09
C -0.79 1.39 2.26
H -1.66 0.67 0.47
H -1.70 3.19 3.20
C -0.04 -0.63 1.01
H -2.47 2.67 1.63
O -1.56 -2.07 -0.14
H -2.49 -1.19 1.50
H 0.75 -0.03 0.56
O -2.20 -0.49 2.10
H 0.38 -1.08 1.92
H 3.40 0.55 -3.54
C 1.35 -0.25 -3.63
C 2.61 -0.05 -3.13
C 0.74 -2.46 -0.62
H 1.53 -2.67 0.09
H -0.34 1.10 3.20
H -0.44 -1.41 -3.03
S 2.85 -0.93 -1.68
C -1.60 2.65 2.27
H 1.00 0.20 -4.54
C 1.26 -1.58 -1.72
H -0.22 2.65 0.52
C -1.22 0.25 1.39
C -0.41 -1.75 0.08
C 0.58 -1.12 -2.82
SMILES: O=C(Cc1cccs1)C[C@@H](O)C1CC1